# Conformers of O=C(Nc1ccccc1)[C@]1(OC(F)(F)F)C[C@@H](OC(F)(F)F)CN1 (calculated, gas phase, atoms numbered as in the SMILES, hydrogens last, from a machine-learned potential, ±0.004 eV)

conformer: shape | energy above the lowest (eV)
- 1: O1-C2-N3-C4 1°; C2-N3-C4-C5 175°; O1-C2-C10-O11 -156°; C2-C10-O11-C12 83°; C10-O11-C12-F13 83°; hydrogen bond N24-H···O1 2.17 Å | 0.000
- 2: O1-C2-N3-C4 1°; C2-N3-C4-C5 178°; O1-C2-C10-O11 -154°; C2-C10-O11-C12 81°; C10-O11-C12-F13 -156°; hydrogen bond N24-H···O1 2.16 Å | 0.001
- 3: O1-C2-N3-C4 -1°; C2-N3-C4-C5 0°; O1-C2-C10-O11 -166°; C2-C10-O11-C12 149°; C10-O11-C12-F13 164°; hydrogen bond N3-H···O11 2.02 Å | 0.038
- 4: O1-C2-N3-C4 2°; C2-N3-C4-C5 176°; O1-C2-C10-O11 32°; C2-C10-O11-C12 77°; C10-O11-C12-F13 85°; hydrogen bond N3-H···N24 2.16 Å | 0.051